Computed reaction enthalpies from bond strengths (gas phase, 298.15 K, bond dissociation enthalpies in kcal/mol, ±0.5 kcal/mol):

O=C(O)CC1COOC1 + C → CCC(=O)O + C1COOC1
Broken: C-C in O=C(O)CC1COOC1 86.1, C-H in C 104.7
Formed: C-C in CCC(=O)O 86.7, C-H in C1COOC1 100.1
ΔH = 190.8 - 186.8 = 4.0 kcal/mol

NC(CC=O)CCO + C → CCC=O + NCCCO
Broken: C-C in NC(CC=O)CCO 76.3, C-H in C 104.7
Formed: C-C in CCC=O 83.5, C-H in NCCCO 93.7
ΔH = 181.0 - 177.2 = 3.8 kcal/mol

C=CC(O)CC(Br)C=C + C → C=CC(C)CC(O)C=C + Br
Broken: C-Br in C=CC(O)CC(Br)C=C 58.1, C-H in C 104.7
Formed: C-C in C=CC(C)CC(O)C=C 75.3, Br-H in Br 87.2
ΔH = 162.8 - 162.5 = 0.3 kcal/mol

BCF + Cl → BCCl + F
Broken: C-F in BCF 101.2, Cl-H in Cl 103.0
Formed: C-Cl in BCCl 75.9, F-H in F 136.3
ΔH = 204.2 - 212.2 = -8.0 kcal/mol

C=Cc1cc(C(F)(F)F)n[nH]1 + N → C=Cc1cc(N)n[nH]1 + FC(F)F
Broken: C-C in C=Cc1cc(C(F)(F)F)n[nH]1 113.9, N-H in N 107.2
Formed: C-N in C=Cc1cc(N)n[nH]1 109.2, C-H in FC(F)F 106.6
ΔH = 221.1 - 215.8 = 5.3 kcal/mol